Conformers (computed, isolated molecules, atoms numbered as in the SMILES, hydrogens last, ±0.1 kcal/mol)

**C=C/C=C(/O)COC(F)(F)F**

| conformer | shape | energy above the lowest (kcal/mol) |
| --- | --- | --- |
| 1 | C1-C2-C3-C4 -177°; C3-C4-O5-H16 159°; C3-C4-C6-O7 -138°; C4-C6-O7-C8 -170°; C6-O7-C8-F9 63°; hydrogen bond O5-H···O7 2.15 Å | 0.00 |
| 2 | C1-C2-C3-C4 -179°; C3-C4-O5-H16 6°; C3-C4-C6-O7 -103°; C4-C6-O7-C8 -174°; C6-O7-C8-F9 -59° | 0.56 |
| 3 | C1-C2-C3-C4 180°; C3-C4-O5-H16 -6°; C3-C4-C6-O7 118°; C4-C6-O7-C8 -71°; C6-O7-C8-F9 72° | 0.92 |
| 4 | C1-C2-C3-C4 -180°; C3-C4-O5-H16 -1°; C3-C4-C6-O7 67°; C4-C6-O7-C8 80°; C6-O7-C8-F9 -61° | 1.50 |

18
C=C/C=C(/O)COC(F)(F)F conformer 1, 0.00 kcal/mol
C -3.146 -0.602 -1.595
C -2.014 -0.270 -0.963
C -1.007 -1.239 -0.579
C 0.120 -0.978 0.097
O 0.953 -2.002 0.439
C 0.520 0.359 0.627
O 1.934 0.496 0.362
C 2.521 1.545 0.957
F 2.479 1.462 2.291
F 1.944 2.703 0.625
F 3.785 1.580 0.583
H -3.871 0.146 -1.876
H -3.367 -1.632 -1.841
H -1.840 0.774 -0.733
H -1.184 -2.274 -0.845
H 1.828 -1.638 0.602
H 0.364 0.402 1.706
H -0.017 1.167 0.142

18
C=C/C=C(/O)COC(F)(F)F conformer 2, 0.56 kcal/mol
C 1.985 2.259 1.475
C 1.086 1.423 0.942
C 1.003 1.147 -0.479
C 0.111 0.338 -1.072
O 0.096 0.074 -2.408
C -1.001 -0.373 -0.386
O -0.613 -1.755 -0.244
C -1.570 -2.551 0.243
F -2.001 -2.156 1.449
F -2.650 -2.602 -0.545
F -1.081 -3.771 0.357
H 2.704 2.779 0.856
H 2.022 2.436 2.539
H 0.393 0.915 1.602
H 1.742 1.635 -1.108
H 0.870 0.470 -2.818
H -1.199 0.048 0.595
H -1.898 -0.316 -1.001

18
C=C/C=C(/O)COC(F)(F)F conformer 3, 0.92 kcal/mol
C -1.226 -2.630 -0.978
C -0.961 -1.429 -0.446
C -0.393 -0.337 -1.212
C -0.106 0.892 -0.752
O 0.470 1.866 -1.509
C -0.404 1.405 0.617
O 0.772 1.770 1.363
C 1.554 0.767 1.782
F 2.242 0.190 0.793
F 2.420 1.257 2.650
F 0.860 -0.210 2.384
H -1.025 -2.836 -2.021
H -1.643 -3.426 -0.382
H -1.166 -1.270 0.604
H -0.171 -0.548 -2.254
H 0.719 1.500 -2.361
H -0.995 0.697 1.189
H -0.946 2.343 0.534

18
C=C/C=C(/O)COC(F)(F)F conformer 4, 1.50 kcal/mol
C -2.501 -0.942 -1.725
C -1.521 -0.777 -0.829
C -1.307 0.458 -0.102
C -0.330 0.645 0.798
O -0.126 1.808 1.480
C 0.671 -0.399 1.196
O 1.581 -0.753 0.136
C 2.604 0.087 -0.063
F 2.210 1.318 -0.397
F 3.379 0.215 1.021
F 3.343 -0.394 -1.046
H -3.192 -0.142 -1.954
H -2.628 -1.876 -2.251
H -0.838 -1.597 -0.641
H -1.979 1.282 -0.321
H -0.774 2.457 1.194
H 0.179 -1.335 1.438
H 1.229 -0.055 2.064

**C=C/C=C(/O)CS(C)(=O)=O**

| conformer | shape | energy above the lowest (kcal/mol) |
| --- | --- | --- |
| 1 | C1-C2-C3-C4 178°; C3-C4-O5-H15 154°; C3-C4-C6-S7 -120°; C4-C6-S7-C8 62°; hydrogen bond O5-H···O10 1.94 Å | 0.00 |
| 2 | C1-C2-C3-C4 -176°; C3-C4-O5-H15 1°; C3-C4-C6-S7 -89°; C4-C6-S7-C8 -56° | 2.62 |
| 3 | C1-C2-C3-C4 179°; C3-C4-O5-H15 -148°; C3-C4-C6-S7 117°; C4-C6-S7-C8 169°; hydrogen bond O5-H···O9 1.96 Å | 2.70 |
| 4 | C1-C2-C3-C4 45°; C3-C4-O5-H15 -157°; C3-C4-C6-S7 124°; C4-C6-S7-C8 -62°; hydrogen bond O5-H···O10 1.89 Å | 2.81 |